Computed bonds broken and formed (gas phase, 298.15 K, bond dissociation enthalpies in kJ/mol, from a machine-learned potential, ±1.9 kJ/mol)

CCC(=O)C1CC1 + Cl → CC(Cl)C(=O)C1CC1 + [H][H]; broken C-H in CCC(=O)C1CC1 382, Cl-H in Cl 431; formed C-Cl in CC(Cl)C(=O)C1CC1 311, H-H in [H][H] 435; ΔH 813 - 746 = 67 kJ/mol